Conformers of C[S@@](=O)[C@@H](C=O)/C=C\CN, calculated (isolated molecules, atoms numbered as in the SMILES, hydrogens last, ±0.1 kcal/mol):

conformer	shape	ΔE (kcal/mol)
1	C1-S2-C4-C5 65°; S2-C4-C5-O6 0°; S2-C4-C7-C8 90°; C7-C8-C9-N10 -110°; C8-C9-N10-H20 -172°; hydrogen bond N10-H···O3 2.18 Å	0.00
2	C1-S2-C4-C5 -63°; S2-C4-C5-O6 106°; S2-C4-C7-C8 77°; C7-C8-C9-N10 130°; C8-C9-N10-H20 -67°	0.04
3	C1-S2-C4-C5 176°; S2-C4-C5-O6 -143°; S2-C4-C7-C8 147°; C7-C8-C9-N10 1°; C8-C9-N10-H20 67°	1.23